Bond strengths (calculated, gas phase, 298.15 K, machine-learned potential, ±0.02 eV)

CSc1cc(C(F)(F)F)c(F)o1

bond	radicals formed	bond dissociation enthalpy (eV)
C-S	methyl radical, [CH3] + Fc1oc([S])cc1C(F)(F)F	2.659
C-S	C[S] + Fc1o[c]cc1C(F)(F)F	4.150
C-H	[CH2]Sc1cc(C(F)(F)F)c(F)o1 + hydrogen atom, [H]	4.182
C-C	CSc1c[c]c(F)o1 + F[C](F)F	5.064
C-F	CSc1cc([C](F)F)c(F)o1 + fluorine atom, [F]	5.262
C-H	CSc1[c]c(C(F)(F)F)c(F)o1 + hydrogen atom, [H]	5.268
C-F	CSc1cc(C(F)(F)F)[c]o1 + fluorine atom, [F]	5.617

CSc1cc(C(N)=O)c(C)o1

bond	radicals formed	bond dissociation enthalpy (eV)
C-S	methyl radical, [CH3] + Cc1oc([S])cc1C(N)=O	2.597
C-H	[CH2]c1oc(SC)cc1C(N)=O + hydrogen atom, [H]	3.731
C-S	C[S] + Cc1o[c]cc1C(N)=O	4.085
C-H	[CH2]Sc1cc(C(N)=O)c(C)o1 + hydrogen atom, [H]	4.158
C-N	CSc1cc([C]=O)c(C)o1 + amino radical, [NH2]	4.282
C-C	CSc1c[c]c(C)o1 + N[C]=O	4.714
N-H	CSc1cc(C([NH])=O)c(C)o1 + hydrogen atom, [H]	4.811
C-C	CSc1cc(C(N)=O)[c]o1 + methyl radical, [CH3]	4.903
C-H	CSc1[c]c(C(N)=O)c(C)o1 + hydrogen atom, [H]	5.166

CSc1cc(Cc2ccccc2)oc1CN

bond	radicals formed	bond dissociation enthalpy (eV)
C-S	methyl radical, [CH3] + NCc1oc(Cc2ccccc2)cc1[S]	2.731
C-N	[CH2]c1oc(Cc2ccccc2)cc1SC + amino radical, [NH2]	3.001
C-H	CSc1cc(Cc2ccccc2)oc1[CH]N + hydrogen atom, [H]	3.382
C-H	CSc1cc([CH]c2ccccc2)oc1CN + hydrogen atom, [H]	3.454
C-C	[CH2]c1cc(SC)c(CN)o1 + phenyl radical, [c]1ccccc1	3.799
C-S	C[S] + NCc1[c]cc(Cc2ccccc2)o1	4.043
C-H	[CH2]Sc1cc(Cc2ccccc2)oc1CN + hydrogen atom, [H]	4.096
C-C	CSc1c[c]oc1CN + benzyl radical, [CH2]c1ccccc1	4.327
N-H	CSc1cc(Cc2ccccc2)oc1C[NH] + hydrogen atom, [H]	4.392
C-C	CSc1[c]oc(Cc2ccccc2)c1 + [CH2]N	4.604
C-H	CSc1cc(Cc2c[c]ccc2)oc1CN + hydrogen atom, [H]	4.885
C-H	CSc1cc(Cc2[c]cccc2)oc1CN + hydrogen atom, [H]	4.892
C-H	CSc1cc(Cc2cc[c]cc2)oc1CN + hydrogen atom, [H]	4.896
C-H	CSc1[c]c(Cc2ccccc2)oc1CN + hydrogen atom, [H]	5.232